Enthalpies of homolysis, computed (gas phase, 298.15 K, ±1.9 kJ/mol)

C#CCC(=O)C=CC=C

bond	radicals formed	enthalpy of homolysis (kJ/mol)
C-H	[C]#CCC(=O)C=CC=C + hydrogen atom, [H]	559
C-C	[C]#C + [CH2]C(=O)C=CC=C	492
C-C	[CH]=CC(=O)CC#C + vinyl radical, [CH]=C	490
C-H	[CH]=CC=CC(=O)CC#C + hydrogen atom, [H]	469
C-H	C#CCC(=O)[C]=CC=C + hydrogen atom, [H]	464
C-H	C#CCC(=O)C=[C]C=C + hydrogen atom, [H]	425
C-C	C#CC[C]=O + [CH]=CC=C	413
C-H	C#CCC(=O)C=C[C]=C + hydrogen atom, [H]	406
C-H	C#C[CH]C(=O)C=CC=C + hydrogen atom, [H]	350
C-C	C#C[CH2] + C=CC=C[C]=O	297

CC=CC1CO1

bond	radicals formed	enthalpy of homolysis (kJ/mol)
C-H	CC=[C]C1CO1 + hydrogen atom, [H]	458
C-H	C[C]=CC1CO1 + hydrogen atom, [H]	451
C-C	[CH]=CC + [CH]1CO1	450
C-H	CC=CC1[CH]O1 + hydrogen atom, [H]	434
C-C	methyl radical, [CH3] + [CH]=CC1CO1	428
C-H	CC=C[C]1CO1 + hydrogen atom, [H]	391
C-H	[CH2]C=CC1CO1 + hydrogen atom, [H]	360